## Computed conformers (gas phase, atoms numbered as in the SMILES, hydrogens last, ±0.4 kJ/mol)

### FC[C@@H]1C[C@H]1/C=C/C(F)F

{"conformer": "1", "shape": "F1-C2-C3-C4 148°; C4-C5-C6-C7 -17°; C6-C7-C8-F9 124°", "relative_energy_kj_per_mol": 0.00}
{"conformer": "2", "shape": "F1-C2-C3-C4 151°; C4-C5-C6-C7 89°; C6-C7-C8-F9 120°", "relative_energy_kj_per_mol": 2.01}
{"conformer": "3", "shape": "F1-C2-C3-C4 149°; C4-C5-C6-C7 -18°; C6-C7-C8-F9 -125°", "relative_energy_kj_per_mol": 3.51}
{"conformer": "4", "shape": "F1-C2-C3-C4 152°; C4-C5-C6-C7 94°; C6-C7-C8-F9 -7°", "relative_energy_kj_per_mol": 5.75}
{"conformer": "5", "shape": "F1-C2-C3-C4 151°; C4-C5-C6-C7 40°; C6-C7-C8-F9 126°", "relative_energy_kj_per_mol": 5.83}

### FC[C@@H]1C[C@@H]1/C=C/[C@H]1CO1

{"conformer": "1", "shape": "F1-C2-C3-C4 150°; C4-C5-C6-C7 20°; C6-C7-C8-C9 152°", "relative_energy_kj_per_mol": 0.00}
{"conformer": "2", "shape": "F1-C2-C3-C4 -78°; C4-C5-C6-C7 18°; C6-C7-C8-C9 152°", "relative_energy_kj_per_mol": 3.28}
{"conformer": "3", "shape": "F1-C2-C3-C4 -83°; C4-C5-C6-C7 150°; C6-C7-C8-C9 -71°", "relative_energy_kj_per_mol": 3.48}
{"conformer": "4", "shape": "F1-C2-C3-C4 153°; C4-C5-C6-C7 27°; C6-C7-C8-C9 -68°", "relative_energy_kj_per_mol": 4.68}
{"conformer": "5", "shape": "F1-C2-C3-C4 19°; C4-C5-C6-C7 150°; C6-C7-C8-C9 -68°", "relative_energy_kj_per_mol": 7.53}

### FC[C@@H]1C[C@H]1/C=C/[C@@H]1CO1

{"conformer": "1", "shape": "F1-C2-C3-C4 149°; C4-C5-C6-C7 -146°; C6-C7-C8-C9 69°", "relative_energy_kj_per_mol": 0.00}
{"conformer": "2", "shape": "F1-C2-C3-C4 -82°; C4-C5-C6-C7 -146°; C6-C7-C8-C9 70°", "relative_energy_kj_per_mol": 0.62}
{"conformer": "3", "shape": "F1-C2-C3-C4 36°; C4-C5-C6-C7 94°; C6-C7-C8-C9 -153°", "relative_energy_kj_per_mol": 5.15}
{"conformer": "4", "shape": "F1-C2-C3-C4 149°; C4-C5-C6-C7 -20°; C6-C7-C8-C9 69°", "relative_energy_kj_per_mol": 5.24}
{"conformer": "5", "shape": "F1-C2-C3-C4 34°; C4-C5-C6-C7 55°; C6-C7-C8-C9 67°", "relative_energy_kj_per_mol": 10.48}